Distorted molecules, calculated positions (Å) and forces (eV/Å, ±0.009). Atoms in the order of the SMILES, hydrogens last

COC[C@H](N)Cc1ccncc1

Energy above the relaxed shape: 2.046 eV

atom	x (Å)	y (Å)	z (Å)	Fx (eV/Å)	Fy (eV/Å)	Fz (eV/Å)
C1	1.429	-3.403	-2.339	-2.171	0.081	-0.738
O2	0.713	-2.183	-2.097	0.391	-0.504	2.388
C3	0.855	-1.889	-0.637	5.657	3.209	-5.067
C4	0.194	-0.661	-0.398	-4.343	6.234	-2.468
N5	0.742	0.453	-1.306	0.436	-0.407	-0.139
C6	0.190	-0.065	0.969	1.294	-2.973	2.554
C7	-0.559	1.181	1.271	1.326	0.317	0.274
C8	0.175	2.373	1.373	-3.517	0.733	-0.138
C9	-0.565	3.556	1.564	-1.852	-0.824	0.457
N10	-1.944	3.610	1.736	1.653	-2.218	-0.400
C11	-2.573	2.368	1.702	3.491	1.701	0.087
C12	-1.920	1.152	1.555	0.026	-0.242	-1.395
H13	1.011	-4.228	-1.692	0.401	0.594	-0.951
H14	2.436	-3.237	-2.098	1.573	-0.045	0.269
H15	1.314	-3.565	-3.440	0.111	-0.344	1.080
H16	0.478	-2.576	-0.084	-2.303	-4.981	3.357
H17	2.023	-1.736	-0.402	-2.317	-0.499	-0.466
H18	-0.935	-0.669	-0.712	1.607	-0.922	0.548
H19	0.309	1.407	-1.247	0.157	-1.780	0.168
H20	0.729	0.118	-2.276	-0.106	0.367	0.637
H21	1.267	-0.029	1.277	-0.756	0.581	-0.140
H22	-0.210	-0.875	1.665	0.247	0.813	-0.663
H23	1.170	2.450	1.108	1.945	-0.146	-0.214
H24	-0.071	4.503	1.594	0.177	0.457	-0.007
H25	-3.572	2.462	1.811	-3.085	-0.072	0.336
H26	-2.419	0.183	1.351	-0.042	0.870	0.629

CN(C)[C@H]1CC[C@H](S(C)(=O)=O)C1

Energy above the relaxed shape: 6.271 eV

atom	x (Å)	y (Å)	z (Å)	Fx (eV/Å)	Fy (eV/Å)	Fz (eV/Å)
C1	-0.820	-3.386	-0.517	4.085	7.540	0.496
N2	-1.272	-2.000	0.057	-0.733	-1.180	-4.053
C3	-1.927	-2.149	1.248	2.489	2.103	4.618
C4	-0.238	-0.965	-0.060	-7.615	1.973	-0.653
C5	0.188	-0.653	-1.444	2.478	-1.585	1.734
C6	0.853	0.635	-1.253	5.354	2.772	-0.884
C7	0.065	1.507	-0.273	-1.873	-0.849	1.232
S8	0.965	2.298	1.136	-2.584	7.077	-12.868
C9	1.947	3.587	0.004	1.070	-6.427	3.976
O10	1.914	1.489	1.574	6.261	-6.574	5.379
O11	0.031	3.159	1.653	-3.603	1.752	4.477
C12	-0.966	0.533	0.489	3.319	-3.121	-12.014
H13	-0.579	-2.971	-1.508	-0.039	-1.749	-0.001
H14	0.079	-3.567	0.092	-0.073	-0.914	-0.475
H15	-1.580	-3.982	-0.374	-3.608	-3.408	0.182
H16	-1.125	-2.452	2.067	-1.092	0.351	-0.570
H17	-2.319	-1.158	1.657	0.090	-1.399	-0.678
H18	-2.621	-2.924	1.332	-1.391	-0.975	-0.504
H19	0.451	-1.310	0.529	4.918	-0.948	3.507
H20	0.861	-1.448	-1.795	0.035	0.434	-0.124
H21	-0.575	-0.586	-2.103	-2.743	0.169	-1.849
H22	1.102	1.194	-2.275	-0.673	-1.023	2.124
H23	2.014	0.477	-0.775	-3.098	0.240	-1.157
H24	-0.541	2.262	-0.823	0.779	-0.056	0.767
H25	1.345	4.139	-0.487	-4.172	4.152	-2.802
H26	2.409	2.900	-0.625	1.367	-0.851	-1.206
H27	2.567	3.953	0.729	1.738	1.595	1.318
H28	-1.916	0.550	-0.002	-0.584	0.016	0.177
H29	-0.931	0.614	1.397	-0.102	0.884	9.853

CC(=O)N[C@H]1CC=CC(=O)C1

Energy above the relaxed shape: 2.747 eV

atom	x (Å)	y (Å)	z (Å)	Fx (eV/Å)	Fy (eV/Å)	Fz (eV/Å)
C1	0.398	0.148	-3.197	-0.278	0.317	0.385
C2	0.313	-0.698	-1.953	2.565	-3.362	-3.200
O3	0.788	-1.820	-1.893	1.763	-2.488	-1.792
N4	-0.206	-0.410	-0.863	-6.318	14.231	-0.138
C5	-0.453	-0.842	0.371	0.537	-3.940	3.131
C6	0.876	-0.908	1.122	0.102	-0.264	0.712
C7	1.247	0.402	1.747	0.006	-0.018	-0.039
C8	0.372	1.393	1.968	-0.047	0.017	-0.004
C9	-1.053	1.248	1.623	0.063	0.126	-0.035
O10	-1.825	2.187	1.672	-0.002	-0.058	0.008
C11	-1.505	-0.140	1.218	-0.010	0.356	-0.602
H12	0.066	-0.447	-4.044	-0.005	-0.056	0.107
H13	-0.194	1.059	-3.137	0.000	0.025	-0.027
H14	1.441	0.412	-3.362	-0.012	-0.034	0.059
H15	-0.688	0.798	-0.980	1.698	-4.139	0.509
H16	-0.771	-1.857	0.135	-0.197	-0.650	1.002
H17	1.654	-1.239	0.436	-0.027	-0.022	-0.023
H18	0.810	-1.671	1.903	0.093	0.026	0.062
H19	2.284	0.542	2.026	-0.005	0.000	-0.009
H20	0.672	2.341	2.392	-0.005	0.001	0.004
H21	-2.462	-0.064	0.705	-0.020	0.013	-0.014
H22	-1.654	-0.713	2.136	0.096	-0.079	-0.099

FC(F)(F)OC1=CCC1

Energy above the relaxed shape: 0.290 eV

atom	x (Å)	y (Å)	z (Å)	Fx (eV/Å)	Fy (eV/Å)	Fz (eV/Å)
F1	-2.507	0.715	0.372	-1.064	5.635	2.006
C2	-2.283	-0.421	-0.024	0.808	-3.949	-1.418
F3	-2.289	-0.385	-1.354	0.083	-0.405	-0.653
F4	-3.261	-1.207	0.380	-0.295	-0.713	0.020
O5	-1.127	-0.917	0.469	0.576	-0.521	0.032
C6	0.021	-0.232	0.161	-0.170	-0.098	0.026
C7	0.350	0.859	-0.536	0.050	0.014	0.008
C8	1.822	0.673	-0.208	-0.007	0.004	0.008
C9	1.399	-0.602	0.599	0.018	0.027	0.012
H10	-0.195	1.591	-1.108	-0.012	0.009	-0.019
H11	2.264	1.456	0.404	0.008	0.004	0.001
H12	2.465	0.463	-1.060	0.008	0.000	-0.008
H13	1.581	-0.549	1.670	-0.003	0.000	-0.013
H14	1.779	-1.542	0.203	-0.002	-0.009	-0.003

COC(Cc1cccs1)(OC)[S@](C)=O

Energy above the relaxed shape: 0.320 eV

atom	x (Å)	y (Å)	z (Å)	Fx (eV/Å)	Fy (eV/Å)	Fz (eV/Å)
C1	2.379	-0.960	0.446	1.500	-0.572	-0.415
O2	1.038	-1.249	0.394	-3.156	2.486	1.541
C3	0.247	-0.117	1.059	0.461	-1.352	-0.427
C4	0.303	1.241	0.366	0.237	-0.250	-0.155
C5	-0.060	1.268	-1.082	-0.016	0.012	-0.046
C6	-1.191	1.814	-1.626	0.010	0.011	-0.001
C7	-1.251	1.682	-3.039	-0.039	0.020	-0.008
C8	-0.161	1.038	-3.549	0.025	-0.008	0.045
S9	0.936	0.591	-2.313	0.014	-0.007	-0.010
O10	0.674	0.147	2.362	0.078	-0.294	-0.643
C11	0.680	-0.954	3.266	0.030	-0.083	0.095
S12	-1.518	-0.752	1.163	0.159	-0.148	-0.079
C13	-1.680	-1.507	-0.460	0.050	0.003	0.027
O14	-2.380	0.456	1.200	0.059	0.015	-0.010
H15	2.663	-0.084	-0.137	-0.019	0.077	-0.026
H16	2.770	-0.859	1.457	-0.013	0.021	0.106
H17	2.790	-1.848	-0.023	0.699	0.095	0.008
H18	1.304	1.639	0.539	-0.007	0.008	-0.008
H19	-0.396	1.883	0.902	-0.010	-0.075	0.032
H20	-1.960	2.263	-1.015	-0.009	-0.001	0.000
H21	-2.064	2.048	-3.648	0.006	-0.006	0.011
H22	0.057	0.805	-4.577	0.000	-0.003	-0.010
H23	1.035	-1.863	2.782	0.003	0.020	-0.024
H24	1.359	-0.676	4.067	-0.020	0.001	-0.012
H25	-0.313	-1.129	3.674	-0.017	0.010	-0.001
H26	-1.551	-0.767	-1.244	-0.003	-0.002	0.004
H27	-0.946	-2.304	-0.542	-0.002	0.024	0.003
H28	-2.689	-1.912	-0.479	-0.023	-0.002	0.004

CC(C)[C@H]1C(=O)NC(=O)[C@@H]1N

Energy above the relaxed shape: 1.563 eV

atom	x (Å)	y (Å)	z (Å)	Fx (eV/Å)	Fy (eV/Å)	Fz (eV/Å)
C1	1.022	1.701	0.727	2.549	-1.399	4.722
C2	1.334	0.245	0.423	-0.652	-0.549	-2.629
C3	2.148	0.149	-0.882	0.437	0.864	-2.020
C4	0.066	-0.686	0.227	0.339	3.437	4.251
C5	-0.703	-0.715	1.649	1.992	0.148	-2.719
O6	-0.193	-0.830	2.712	0.332	-0.288	1.507
N7	-2.006	-0.493	1.374	0.413	-0.392	-1.828
C8	-2.281	-0.415	0.030	-4.437	2.760	-1.370
O9	-3.445	-0.158	-0.449	4.151	-1.611	1.619
C10	-0.967	-0.276	-0.709	-0.937	1.938	-1.563
N11	-0.875	-1.007	-1.929	-1.804	3.164	-3.253
H12	1.998	2.227	0.991	-1.096	-0.577	-0.683
H13	0.490	1.741	1.718	0.033	0.165	-1.067
H14	0.543	2.216	0.003	-1.596	1.503	-2.327
H15	1.923	-0.220	1.174	0.345	-0.158	1.043
H16	1.553	0.554	-1.786	0.636	-0.526	1.431
H17	3.103	0.809	-0.889	-1.411	-1.339	0.318
H18	2.369	-0.913	-1.188	0.087	1.076	0.553
H19	0.353	-1.636	0.028	1.159	-2.977	-0.550
H20	-2.678	-0.611	2.048	-2.023	-0.078	1.766
H21	-0.892	0.836	-0.997	-0.156	-1.425	0.636
H22	-1.682	-0.682	-2.603	2.072	-0.862	1.734
H23	-1.037	-1.937	-1.771	-0.434	-2.873	0.425